# Calculated reaction enthalpies from bond strengths (isolated molecules, 298.15 K, bond dissociation enthalpies in kJ/mol, ±2 kJ/mol)

CCCC(=O)Nc1cccc(CO)c1 + hydrogen, [H][H] -> ethane, CC + CC(=O)Nc1cccc(CO)c1
Broken: C-C in CCCC(=O)Nc1cccc(CO)c1 357.2, H-H in hydrogen, [H][H] 435.4
Formed: C-H in ethane, CC 422.8, C-H in CC(=O)Nc1cccc(CO)c1 409.7
ΔH = 792.6 - 832.5 = -39.9 kJ/mol

CC#CBr + hydrogen, [H][H] -> methane, C + bromoacetylene, C#CBr
Broken: C-C in CC#CBr 523.9, H-H in hydrogen, [H][H] 435.4
Formed: C-H in methane, C 438.0, C-H in bromoacetylene, C#CBr 552.8
ΔH = 959.3 - 990.8 = -31.5 kJ/mol